**Bond lengths and angles of O=C(CO)B(O)O, computed (isolated molecules, atoms numbered as in the SMILES, hydrogens last)**

bond,length (Å)
O1=C2,1.225
C2-C3,1.504
C3-O4,1.397
C2-B5,1.605
B5-O6,1.351
B5-O7,1.349

angle,value (degrees)
O1-C2-C3,119.3
O1-C2-B5,118.2
C3-C2-B5,122.5
C2-C3-O4,112.1
C2-B5-O6,119.2
C2-B5-O7,118.0
O6-B5-O7,122.9